Computed reaction thermochemistry (isolated molecules, 298.15 K, from a machine-learned potential, ±0.7 kcal/mol):

| reaction | type | heat of reaction (kcal/mol) | Gibbs energy of reaction (kcal/mol) | log10 K |
| --- | --- | --- | --- | --- |
| COC(=O)c1ccc(S)cn1 + ClCl (chlorine) ⇌ COC(=O)c1ccc(S)c(Cl)n1 + Cl (hydrogen chloride) | chlorination of the aromatic ring | -30.5 | -29.7 | 21.8 |
| COC(=O)c1ccc(S)cn1 + O (water) ⇌ CO (methanol) + O=C(O)c1ccc(S)cn1 | hydrolysis of the C(=O)-O bond | 2.0 | 1.1 | -0.8 |
| COC(=O)c1ccc(S)cn1 + O[N+](=O)[O-] (nitric acid) ⇌ COC(=O)c1ncc(S)cc1[N+](=O)[O-] + O (water) | nitration of the aromatic ring with nitric acid | -21.3 | -19.8 | 14.5 |